Interaction energies, computed (isolated molecules, molecules kept rigid in the shapes that they have in contact, zero with the same shapes far apart, from a machine-learned potential, ±0.4 kJ/mol)

**N#C/C=C/Br and hydrogen fluoride, F, N···H**

distance (Å): interaction energy (kJ/mol)
- 1.43: -9.2
- 1.63: -30.4
- 1.83: -34.7
- 2.03: -32.5
- 2.23: -28.1
- 2.53: -21.4
- 2.83: -16.1
- 3.33: -10.3
- 3.83: -6.9
- 4.83: -3.5
- 5.83: -2.0
- 7.83: -1.0

**C1CC1[C@@H]1CO1 and hydrogen sulfide, S, O···S**

- 2.99: -5.7
- 3.19: -14.5
- 3.39: -16.4
- 3.59: -15.4
- 3.79: -13.3
- 4.09: -9.9
- 4.39: -7.2
- 4.89: -4.1
- 5.39: -2.5
- 6.39: -1.0
- 7.39: -0.5
- 9.39: -0.2